Computed conformers of c1cc2ncc(/N=N/[C@H]3CCCNC3)cc2o1 (gas phase, atoms numbered as in the SMILES, hydrogens last, ±0.4 kJ/mol):

conformer: shape, ΔE (kJ/mol)
- 1: C5-C6-N7-N8 -179°; N7-N8-C9-C10 112°; N8 on C9 equatorial, 0.0
- 2: C5-C6-N7-N8 -176°; N7-N8-C9-C10 129°; N8 on C9 equatorial, 1.3
- 3: C5-C6-N7-N8 -2°; N7-N8-C9-C10 113°; N8 on C9 equatorial, 3.4
- 4: C5-C6-N7-N8 11°; N7-N8-C9-C10 122°; N8 on C9 equatorial, 4.8
- 5: C5-C6-N7-N8 -2°; N7-N8-C9-C10 -115°; N8 on C9 equatorial, 11.8